Calculated effects of one substituent (gas phase, 298.15 K, machine-learned potential, ±3 kJ/mol)

Bond dissociation enthalpy

{"substituent": "mercapto", "molecule": "O=C(COP(=O)(O)O)NCS", "product": "[NH]C(=O)COP(=O)(O)O + [CH2]S", "bond_dissociation_enthalpy_kj_per_mol": 387}
{"substituent": "carboxy", "molecule": "O=C(O)CNC(=O)COP(=O)(O)O", "product": "[CH2]C(=O)O + [NH]C(=O)COP(=O)(O)O", "bond_dissociation_enthalpy_kj_per_mol": 405}
{"substituent": "H", "molecule": "CNC(=O)COP(=O)(O)O", "product": "[CH3] + [NH]C(=O)COP(=O)(O)O", "bond_dissociation_enthalpy_kj_per_mol": 409}
{"substituent": "hydroxymethyl", "molecule": "O=C(COP(=O)(O)O)NCCO", "product": "[NH]C(=O)COP(=O)(O)O + [CH2]CO", "bond_dissociation_enthalpy_kj_per_mol": 419}
{"substituent": "acetamido", "molecule": "CC(=O)NCNC(=O)COP(=O)(O)O", "product": "[CH2]NC(C)=O + [NH]C(=O)COP(=O)(O)O", "bond_dissociation_enthalpy_kj_per_mol": 420}
{"substituent": "acetoxy", "molecule": "CC(=O)OCNC(=O)COP(=O)(O)O", "product": "[CH2]OC(C)=O + [NH]C(=O)COP(=O)(O)O", "bond_dissociation_enthalpy_kj_per_mol": 425}
{"substituent": "benzyl", "molecule": "O=C(COP(=O)(O)O)NCCc1ccccc1", "product": "[NH]C(=O)COP(=O)(O)O + [CH2]Cc1ccccc1", "bond_dissociation_enthalpy_kj_per_mol": 430}

{"substituent": "methoxy", "molecule": "COCOC(=O)c1cccc(C(=O)O)c1", "product": "COCO[C]=O + O=C(O)c1c[c]ccc1", "bond_dissociation_enthalpy_kj_per_mol": 445}
{"substituent": "amino", "molecule": "NCOC(=O)c1cccc(C(=O)O)c1", "product": "NCO[C]=O + O=C(O)c1c[c]ccc1", "bond_dissociation_enthalpy_kj_per_mol": 445}
{"substituent": "chloro", "molecule": "O=C(O)c1cccc(C(=O)OCCl)c1", "product": "O=C(O)c1c[c]ccc1 + O=[C]OCCl", "bond_dissociation_enthalpy_kj_per_mol": 447}
{"substituent": "isopropyl", "molecule": "CC(C)COC(=O)c1cccc(C(=O)O)c1", "product": "CC(C)CO[C]=O + O=C(O)c1c[c]ccc1", "bond_dissociation_enthalpy_kj_per_mol": 449}
{"substituent": "methyl", "molecule": "CCOC(=O)c1cccc(C(=O)O)c1", "product": "CCO[C]=O + O=C(O)c1c[c]ccc1", "bond_dissociation_enthalpy_kj_per_mol": 450}
{"substituent": "fluoro", "molecule": "O=C(O)c1cccc(C(=O)OCF)c1", "product": "O=C(O)c1c[c]ccc1 + O=[C]OCF", "bond_dissociation_enthalpy_kj_per_mol": 450}
{"substituent": "aminomethyl", "molecule": "NCCOC(=O)c1cccc(C(=O)O)c1", "product": "NCCO[C]=O + O=C(O)c1c[c]ccc1", "bond_dissociation_enthalpy_kj_per_mol": 450}
{"substituent": "ethyl", "molecule": "CCCOC(=O)c1cccc(C(=O)O)c1", "product": "CCCO[C]=O + O=C(O)c1c[c]ccc1", "bond_dissociation_enthalpy_kj_per_mol": 450}
{"substituent": "tert-butyl", "molecule": "CC(C)(C)COC(=O)c1cccc(C(=O)O)c1", "product": "CC(C)(C)CO[C]=O + O=C(O)c1c[c]ccc1", "bond_dissociation_enthalpy_kj_per_mol": 451}
{"substituent": "H", "molecule": "COC(=O)c1cccc(C(=O)O)c1", "product": "CO[C]=O + O=C(O)c1c[c]ccc1", "bond_dissociation_enthalpy_kj_per_mol": 451}
{"substituent": "acetoxy", "molecule": "CC(=O)OCOC(=O)c1cccc(C(=O)O)c1", "product": "CC(=O)OCO[C]=O + O=C(O)c1c[c]ccc1", "bond_dissociation_enthalpy_kj_per_mol": 451}
{"substituent": "carbamoyl", "molecule": "NC(=O)COC(=O)c1cccc(C(=O)O)c1", "product": "NC(=O)CO[C]=O + O=C(O)c1c[c]ccc1", "bond_dissociation_enthalpy_kj_per_mol": 453}
{"substituent": "mercapto", "molecule": "O=C(O)c1cccc(C(=O)OCS)c1", "product": "O=C(O)c1c[c]ccc1 + O=[C]OCS", "bond_dissociation_enthalpy_kj_per_mol": 453}
{"substituent": "bromo", "molecule": "O=C(O)c1cccc(C(=O)OCBr)c1", "product": "O=C(O)c1c[c]ccc1 + O=[C]OCBr", "bond_dissociation_enthalpy_kj_per_mol": 454}
{"substituent": "methoxycarbonyl", "molecule": "COC(=O)COC(=O)c1cccc(C(=O)O)c1", "product": "COC(=O)CO[C]=O + O=C(O)c1c[c]ccc1", "bond_dissociation_enthalpy_kj_per_mol": 456}
{"substituent": "acetyl", "molecule": "CC(=O)COC(=O)c1cccc(C(=O)O)c1", "product": "CC(=O)CO[C]=O + O=C(O)c1c[c]ccc1", "bond_dissociation_enthalpy_kj_per_mol": 456}
{"substituent": "trifluoromethyl", "molecule": "O=C(O)c1cccc(C(=O)OCC(F)(F)F)c1", "product": "O=C(O)c1c[c]ccc1 + O=[C]OCC(F)(F)F", "bond_dissociation_enthalpy_kj_per_mol": 456}
{"substituent": "formyl", "molecule": "O=CCOC(=O)c1cccc(C(=O)O)c1", "product": "O=[C]OCC=O + O=C(O)c1c[c]ccc1", "bond_dissociation_enthalpy_kj_per_mol": 457}
{"substituent": "cyano", "molecule": "N#CCOC(=O)c1cccc(C(=O)O)c1", "product": "N#CCO[C]=O + O=C(O)c1c[c]ccc1", "bond_dissociation_enthalpy_kj_per_mol": 458}
{"substituent": "nitro", "molecule": "O=C(O)c1cccc(C(=O)OC[N+](=O)[O-])c1", "product": "O=C(O)c1c[c]ccc1 + O=[C]OC[N+](=O)[O-]", "bond_dissociation_enthalpy_kj_per_mol": 463}

Oxime formation with NO

{"substituent": "difluoromethyl", "molecule": "O=C(CC(F)F)CC1CCC1", "product": "ON=C(CC(F)F)CC1CCC1 + O", "reaction_enthalpy_kj_per_mol": -48}
{"substituent": "methoxy", "molecule": "COCC(=O)CC1CCC1", "product": "COCC(CC1CCC1)=NO + O", "reaction_enthalpy_kj_per_mol": -47}
{"substituent": "carbamoyl", "molecule": "NC(=O)CC(=O)CC1CCC1", "product": "NC(=O)CC(CC1CCC1)=NO + O", "reaction_enthalpy_kj_per_mol": -47}
{"substituent": "H", "molecule": "(2-oxopropyl)cyclobutane, CC(=O)CC1CCC1", "product": "CC(CC1CCC1)=NO + O", "reaction_enthalpy_kj_per_mol": -45}
{"substituent": "4-methylphenyl", "molecule": "Cc1ccc(CC(=O)CC2CCC2)cc1", "product": "Cc1ccc(CC(CC2CCC2)=NO)cc1 + O", "reaction_enthalpy_kj_per_mol": -45}
{"substituent": "hydroxy", "molecule": "O=C(CO)CC1CCC1", "product": "OCC(CC1CCC1)=NO + O", "reaction_enthalpy_kj_per_mol": -38}